**Isomers of C8H15NO5S, calculated (gas phase, 298.15 K, from a machine-learned potential, ±0.7 kcal/mol)**

isomer	relative enthalpy (kcal/mol)
CC(=O)N[C@H]1CCC[C@H](OS(=O)(=O)O)C1	0.0
CC(=O)OCNC(=O)[C@H](C)CS(C)(=O)=O	11.8
CC[C@H](C(=O)NCOC(C)=O)S(C)(=O)=O	12.2
COC[C@H](C(=O)NCC(C)=O)S(C)(=O)=O	35.9
CO[C@H]1CC[C@@H](S(C)(=O)=O)[C@H]([N+](=O)[O-])C1	97.5